# Geometry, calculated (gas phase, Å, at the energy minimum)

32
C11H19NO
H -2.4017 -0.6730 3.1068
H 0.2995 -1.7926 0.8616
H 2.8973 1.2030 1.9356
H 2.1660 1.1830 0.2401
C -1.5731 1.0889 1.1131
H -0.5711 0.7214 -3.1280
C 1.2665 -0.0927 1.6679
H -0.8307 1.7272 1.5928
C -2.2383 -1.2454 0.5301
H -0.7858 -0.0483 3.4174
C -1.2435 -0.3897 1.3109
H -1.0107 -1.7510 2.9938
C 1.8649 -0.5142 -2.4686
H 1.5408 -1.9725 -1.0001
H -2.0534 -2.3077 0.7017
H 2.5748 -1.1547 -2.9702
H 2.4379 1.1856 -3.6939
H -2.5469 1.3126 1.5505
C 2.1528 0.8130 1.2566
C 0.1886 -0.7031 0.8046
C 0.2884 1.3261 -3.3909
H 1.3105 -0.4414 2.6931
H -3.2570 -1.0251 0.8515
H -2.1613 -1.0547 -0.5385
C 1.2780 -0.9825 -1.3524
C -1.3586 -0.7350 2.7955
H 0.2694 0.6448 -0.7834
H 0.1551 2.0294 -4.2023
N 0.3153 -0.3475 -0.5966
C 1.6262 0.8067 -3.0837
H -1.6221 1.3499 0.0554
O 1.0224 1.8393 -2.2706
SMILES: C=C[C@H](N/C=C\[C@H]1CO1)C(C)(C)C